**Computed electron affinities of radicals (isolated molecules, 298.15 K, from a machine-learned potential, ±0.5 kcal/mol)**

radical,anion,electron affinity (kcal/mol)
COC[C](N)C(=O)NCCO,COC[C-](N)C(=O)NCCO,35.6
COCC([NH])C(=O)NCCO,COCC([NH-])C(=O)NCCO,44.9
COCC(N)C(=O)[N]CCO,COCC(N)C(=O)[N-]CCO,76.8
COCC(N)C(=O)NCC[O],COCC(N)C(=O)NCC[O-],57.4
[C]#CC(CO)CC(C)C,[C-]#CC(CO)CC(C)C,76.7
C#CC(C[O])CC(C)C,C#CC(C[O-])CC(C)C,49.8